## Conformers, calculated (gas phase, atoms numbered as in the SMILES, hydrogens last, ±0.1 kcal/mol)

### CS(=O)(=O)C1(/C=N/[C@@H]2CC[C@@H]3[C@H]2NCN3CCO)CCCC1

conformer,shape,relative energy (kcal/mol)
1,C1-S2-C5-C6 -68°; S2-C5-C6-N7 111°; C6-N7-C8-C9 -120°; C14-N15-C16-C17 -170°; N15-C16-C17-O18 -73°,0.00
2,C1-S2-C5-C6 -61°; S2-C5-C6-N7 119°; C6-N7-C8-C9 -127°; C14-N15-C16-C17 -70°; N15-C16-C17-O18 75°,1.04
3,C1-S2-C5-C6 72°; S2-C5-C6-N7 -104°; C6-N7-C8-C9 -124°; C14-N15-C16-C17 -84°; N15-C16-C17-O18 -55°; hydrogen bond O18-H···N15 2.23 Å,1.30
4,C1-S2-C5-C6 66°; S2-C5-C6-N7 129°; C6-N7-C8-C9 145°; C14-N15-C16-C17 -75°; N15-C16-C17-O18 -55°; hydrogen bond O18-H···N15 2.22 Å,1.44
5,C1-S2-C5-C6 -67°; S2-C5-C6-N7 108°; C6-N7-C8-C9 -123°; C14-N15-C16-C17 -171°; N15-C16-C17-O18 -76°,1.92

### CS(=O)(=O)C1(/C=N/[C@@H]2CC[C@H]3[C@@H]2NCN3CCO)CCCC1

conformer,shape,relative energy (kcal/mol)
1,C1-S2-C5-C6 -66°; S2-C5-C6-N7 104°; C6-N7-C8-C9 -133°; C14-N15-C16-C17 76°; N15-C16-C17-O18 55°; hydrogen bond O18-H···N15 2.23 Å,0.00
2,C1-S2-C5-C6 -69°; S2-C5-C6-N7 120°; C6-N7-C8-C9 -110°; C14-N15-C16-C17 -65°; N15-C16-C17-O18 68°; hydrogen bond N13-H···N7 2.29 Å; hydrogen bond O18-H···N13 1.88 Å,1.87
3,C1-S2-C5-C6 76°; S2-C5-C6-N7 -85°; C6-N7-C8-C9 9°; C14-N15-C16-C17 -66°; N15-C16-C17-O18 68°; hydrogen bond O18-H···N13 1.88 Å,2.24
4,C1-S2-C5-C6 -61°; S2-C5-C6-N7 115°; C6-N7-C8-C9 -115°; C14-N15-C16-C17 -43°; N15-C16-C17-O18 -53°; hydrogen bond O18-H···N13 1.97 Å,4.16
5,C1-S2-C5-C6 -173°; S2-C5-C6-N7 -125°; C6-N7-C8-C9 -115°; C14-N15-C16-C17 -65°; N15-C16-C17-O18 68°; hydrogen bond N13-H···N7 2.29 Å; hydrogen bond O18-H···N13 1.88 Å,4.36

### CS(=O)(=O)C1(/C=N/[C@@H]2CC[C@H]3[C@H]2NCN3CCO)CCCC1

conformer,shape,relative energy (kcal/mol)
1,C1-S2-C5-C6 -76°; S2-C5-C6-N7 84°; C6-N7-C8-C9 -163°; C14-N15-C16-C17 166°; N15-C16-C17-O18 -54°; hydrogen bond O18-H···N15 2.22 Å,0.00
2,C1-S2-C5-C6 -63°; S2-C5-C6-N7 110°; C6-N7-C8-C9 -132°; C14-N15-C16-C17 76°; N15-C16-C17-O18 56°; hydrogen bond O18-H···N15 2.24 Å,1.69
3,C1-S2-C5-C6 -58°; S2-C5-C6-N7 110°; C6-N7-C8-C9 -138°; C14-N15-C16-C17 88°; N15-C16-C17-O18 -57°,2.24
4,C1-S2-C5-C6 -75°; S2-C5-C6-N7 85°; C6-N7-C8-C9 -162°; C14-N15-C16-C17 168°; N15-C16-C17-O18 179°,2.72
5,C1-S2-C5-C6 -64°; S2-C5-C6-N7 107°; C6-N7-C8-C9 -135°; C14-N15-C16-C17 72°; N15-C16-C17-O18 -178°,2.76

### CS(=O)(=O)C1(/C=N/c2nccn2CCCO)CCC1

conformer,shape,relative energy (kcal/mol)
1,C1-S2-C5-C6 -79°; S2-C5-C6-N7 79°; C6-N7-C8-N9 -32°; C11-N12-C13-C14 66°; N12-C13-C14-C15 61°; hydrogen bond O16-H···O3 1.98 Å,0.00
2,C1-S2-C5-C6 -63°; S2-C5-C6-N7 122°; C6-N7-C8-N9 5°; C11-N12-C13-C14 -95°; N12-C13-C14-C15 59°,3.62
3,C1-S2-C5-C6 -61°; S2-C5-C6-N7 128°; C6-N7-C8-N9 10°; C11-N12-C13-C14 97°; N12-C13-C14-C15 -179°,4.42
4,C1-S2-C5-C6 -58°; S2-C5-C6-N7 -94°; C6-N7-C8-N9 15°; C11-N12-C13-C14 -98°; N12-C13-C14-C15 179°,4.87

### CS(=O)(=O)C1(/C=N\c2nccn2CCCO)CCC1

conformer,shape,relative energy (kcal/mol)
1,C1-S2-C5-C6 -64°; S2-C5-C6-N7 114°; C6-N7-C8-N9 -39°; C11-N12-C13-C14 -78°; N12-C13-C14-C15 -60°; hydrogen bond O16-H···N7 2.01 Å,0.00
2,C1-S2-C5-C6 63°; S2-C5-C6-N7 -113°; C6-N7-C8-N9 38°; C11-N12-C13-C14 -88°; N12-C13-C14-C15 178°,4.53
3,C1-S2-C5-C6 -64°; S2-C5-C6-N7 111°; C6-N7-C8-N9 -31°; C11-N12-C13-C14 97°; N12-C13-C14-C15 179°,4.68
4,C1-S2-C5-C6 -65°; S2-C5-C6-N7 112°; C6-N7-C8-N9 -36°; C11-N12-C13-C14 100°; N12-C13-C14-C15 -62°,5.08

### CS(=O)(=O)[C@@]1(C=O)CC[C@@H](Cl)N1

conformer,shape,relative energy (kcal/mol)
1,C1-S2-C5-C6 169°; S2-C5-C6-O7 -130°,0.00
2,C1-S2-C5-C6 77°; S2-C5-C6-O7 -119°,0.30
3,C1-S2-C5-C6 -166°; S2-C5-C6-O7 127°,0.67
4,C1-S2-C5-C6 -65°; S2-C5-C6-O7 92°,1.02
5,C1-S2-C5-C6 -50°; S2-C5-C6-O7 87°,3.72